**Conformers of CC(=O)OCNS(=O)(=O)c1cccc(C=O)c1 (calculated, isolated molecules, atoms numbered as in the SMILES, hydrogens last, machine-learned potential, ±0.004 eV)**

| conformer | shape | energy above the lowest (eV) |
| --- | --- | --- |
| 1 | C1-C2-O4-C5 -177°; C2-O4-C5-N6 64°; O4-C5-N6-S7 71°; C5-N6-S7-O8 42°; N6-S7-C10-C11 -77° | 0.000 |
| 2 | C1-C2-O4-C5 180°; C2-O4-C5-N6 -67°; O4-C5-N6-S7 -79°; C5-N6-S7-O8 139°; N6-S7-C10-C11 -85° | 0.102 |
| 3 | C1-C2-O4-C5 -179°; C2-O4-C5-N6 -67°; O4-C5-N6-S7 -79°; C5-N6-S7-O8 151°; N6-S7-C10-C11 -75° | 0.106 |
| 4 | C1-C2-O4-C5 175°; C2-O4-C5-N6 -177°; O4-C5-N6-S7 79°; C5-N6-S7-O8 35°; N6-S7-C10-C11 -99° | 0.112 |
| 5 | C1-C2-O4-C5 180°; C2-O4-C5-N6 -67°; O4-C5-N6-S7 -79°; C5-N6-S7-O8 10°; N6-S7-C10-C11 -87° | 0.115 |